Computed reaction energies (isolated molecules, 298.15 K, from a machine-learned potential, ±3 kJ/mol):

reaction: type | heat of reaction (kJ/mol) | ΔG (kJ/mol)
NC(CCO)CC(F)F ⇌ N=C(CCO)CC(F)F + [H][H] (hydrogen): reverse of the hydrogenation of the C=N bond | 87.6 | 49.2
C=CC(=N)CC(F)F + O (water) ⇌ N=C(CCO)CC(F)F: reverse of the loss of water | -36.0 | 11.8
N=C(CC(F)F)CC(O)Cl + Cl (hydrogen chloride) ⇌ N=C(CCO)CC(F)F + ClCl (chlorine): reverse of the chlorination of a saturated carbon | 145.1 | 140.8
N=C(CC=O)CC(F)F + [H][H] (hydrogen) ⇌ N=C(CCO)CC(F)F: reverse of the loss of hydrogen from the alcohol | -82.0 | -43.5
N=C(CCO)CC(F)(F)Cl + Cl (hydrogen chloride) ⇌ N=C(CCO)CC(F)F + ClCl (chlorine): reverse of the chlorination of a saturated carbon | 125.6 | 120.6
CC(=N)CCO + CC(F)F ⇌ N=C(CCO)CC(F)F + C (methane): reverse of the exchange of groups with methane | 6.6 | 15.9
CCC(=N)CCO + FCF ⇌ N=C(CCO)CC(F)F + C (methane): reverse of the exchange of groups with methane | -28.8 | -21.3
C=CC(Cl)C(=NO)OC(F)(F)F + Cl (hydrogen chloride) ⇌ C=CCC(=NO)OC(F)(F)F + ClCl (chlorine): reverse of the chlorination of a saturated carbon | 105.6 | 102.4
OCCCC(=NO)OC(F)(F)F ⇌ C=CCC(=NO)OC(F)(F)F + O (water): reverse of the addition of water to the C=C bond | 40.2 | -7.6
CC(Br)CC(=NO)OC(F)(F)F ⇌ C=CCC(=NO)OC(F)(F)F + Br (hydrogen bromide): reverse of the addition of hydrogen bromide to the C=C bond | 81.2 | 34.3
ON=C(CCCCl)OC(F)(F)F ⇌ C=CCC(=NO)OC(F)(F)F + Cl (hydrogen chloride): reverse of the addition of hydrogen chloride to the C=C bond | 65.1 | 18.1
C=CCC(NO)OC(F)(F)F ⇌ C=CCC(=NO)OC(F)(F)F + [H][H] (hydrogen): reverse of the hydrogenation of the C=N bond | 79.0 | 42.8
ON=C(CCCBr)OC(F)(F)F ⇌ C=CCC(=NO)OC(F)(F)F + Br (hydrogen bromide): reverse of the addition of hydrogen bromide to the C=C bond | 73.9 | 25.6
CCCC(=NO)OC(F)(F)F ⇌ C=CCC(=NO)OC(F)(F)F + [H][H] (hydrogen): reverse of the hydrogenation of the C=C bond | 131.5 | 94.4
C=C (ethylene) + CCC(=NO)OC(F)(F)F ⇌ C=CCC(=NO)OC(F)(F)F + C (methane): reverse of the exchange of groups with methane | -17.2 | -13.0
C=CC (propene) + C=CCCCCC=C ⇌ C=CCCC(C=C)CC=C + C (methane): reverse of the exchange of groups with methane | -16.9 | -13.0
C=CCCC(CC=C)C(C)Cl ⇌ C=CCCC(C=C)CC=C + Cl (hydrogen chloride): reverse of the addition of hydrogen chloride to the C=C bond | 68.7 | 20.0
C=CCCC(C=C)CCCCl ⇌ C=CCCC(C=C)CC=C + Cl (hydrogen chloride): reverse of the addition of hydrogen chloride to the C=C bond | 57.1 | 10.7
C=CCCC(C=C)CC(C)O ⇌ C=CCCC(C=C)CC=C + O (water): reverse of the addition of water to the C=C bond | 49.6 | 1.9
C=CCCC(CC=C)C1CC=CCC1 ⇌ C=CCCC(C=C)CC=C + C=CC=C (1,3-butadiene): reverse of the Diels-Alder reaction with 1,3-butadiene | 158.6 | 92.4
C=CCC(C=C)CCCC ⇌ C=CCCC(C=C)CC=C + [H][H] (hydrogen): reverse of the hydrogenation of the C=C bond | 124.6 | 86.8
C=CCCC(CC=C)C(Br)CBr ⇌ C=CCCC(C=C)CC=C + BrBr (bromine): reverse of the addition of bromine to the C=C bond | 121.6 | 67.7
C=CCCC(CC)CC=C ⇌ C=CCCC(C=C)CC=C + [H][H] (hydrogen): reverse of the hydrogenation of the C=C bond | 122.0 | 83.1
CN=C(C)C(F)Cl + O (water) ⇌ CC(=O)C(F)Cl + CN (methylamine): reverse of the imine formation with methylamine | 15.9 | 12.3
CC (ethane) + O=CC(F)Cl ⇌ CC(=O)C(F)Cl + C (methane): reverse of the exchange of groups with methane | -47.4 | -44.5
O=C(CCl)C(F)Cl + Cl (hydrogen chloride) ⇌ CC(=O)C(F)Cl + ClCl (chlorine): reverse of the chlorination of a saturated carbon | 94.2 | 91.7
COC(C)(O)C(F)Cl ⇌ CC(=O)C(F)Cl + CO (methanol): reverse of the addition of methanol to the carbonyl group | 50.6 | -7.1
CC(=NO)C(F)Cl + O (water) ⇌ CC(=O)C(F)Cl + NO (hydroxylamine): reverse of the oxime formation | 56.0 | 49.6
CC(O)(C#N)C(F)Cl ⇌ CC(=O)C(F)Cl + C#N (hydrogen cyanide): reverse of the addition of hydrogen cyanide to the carbonyl group | 50.7 | 0.8
CC(=O)C(F)(Cl)Cl + Cl (hydrogen chloride) ⇌ CC(=O)C(F)Cl + ClCl (chlorine): reverse of the chlorination of a saturated carbon | 105.0 | 102.0
CC(O)(O)C(F)Cl ⇌ CC(=O)C(F)Cl + O (water): reverse of the hydration of the carbonyl group | 35.7 | -15.8
N#CC1CCC(O)N1 + Cl (hydrogen chloride) ⇌ N#CC1CCC(Cl)N1 + O (water): reverse of the exchange of chlorine for hydroxyl | -12.6 | -14.9
N#CC1CC(Cl)C(Cl)N1 + Cl (hydrogen chloride) ⇌ N#CC1CCC(Cl)N1 + ClCl (chlorine): reverse of the chlorination of a saturated carbon | 115.3 | 112.3
NC(=O)C1CCC(Cl)N1 ⇌ N#CC1CCC(Cl)N1 + O (water): reverse of the addition of water to the C≡N bond | 88.6 | 39.4
N#CC1NC(Cl)CC1Cl + Cl (hydrogen chloride) ⇌ N#CC1CCC(Cl)N1 + ClCl (chlorine): reverse of the chlorination of a saturated carbon | 111.2 | 108.2
N#CC1CC=CN1 + Cl (hydrogen chloride) ⇌ N#CC1CCC(Cl)N1: reverse of the loss of hydrogen chloride | -66.7 | -22.5
C#N (hydrogen cyanide) + CC1CCC(Cl)N1 ⇌ N#CC1CCC(Cl)N1 + C (methane): reverse of the exchange of groups with methane | -22.3 | -20.4
COc1cccc(C(=O)NCO)c1Cl + Cl (hydrogen chloride) ⇌ COc1cccc(C(=O)NCO)c1 + ClCl (chlorine): reverse of the chlorination of the aromatic ring | 99.7 | 96.9
COc1ccc([N+](=O)[O-])c(C(=O)NCO)c1 + O (water) ⇌ COc1cccc(C(=O)NCO)c1 + O[N+](=O)[O-] (nitric acid): reverse of the nitration of the aromatic ring with nitric acid | 103.3 | 98.3
COc1cc(C(=O)NCO)ccc1[N+](=O)[O-] + O (water) ⇌ COc1cccc(C(=O)NCO)c1 + O[N+](=O)[O-] (nitric acid): reverse of the nitration of the aromatic ring with nitric acid | 99.2 | 93.7
COc1cc(C(=O)NCO)ccc1Cl + Cl (hydrogen chloride) ⇌ COc1cccc(C(=O)NCO)c1 + ClCl (chlorine): reverse of the chlorination of the aromatic ring | 115.0 | 112.4
O=C(NCO)c1cccc(OCCl)c1 + Cl (hydrogen chloride) ⇌ COc1cccc(C(=O)NCO)c1 + ClCl (chlorine): reverse of the chlorination of a saturated carbon | 122.9 | 119.9
COc1cccc(C(=O)NC(O)Cl)c1 + Cl (hydrogen chloride) ⇌ COc1cccc(C(=O)NCO)c1 + ClCl (chlorine): reverse of the chlorination of a saturated carbon | 126.8 | 122.3
COc1cccc(C)c1 + O=CNCO ⇌ COc1cccc(C(=O)NCO)c1 + C (methane): reverse of the exchange of groups with methane | -41.3 | -28.0
COc1cccc(C(=O)O)c1 + NCO ⇌ COc1cccc(C(=O)NCO)c1 + O (water): reverse of the hydrolysis of the C(=O)-N bond | -23.6 | -16.4